Enthalpies of isomers of C10H15ClN2O5 (computed, isolated molecules, 298.15 K, ±0.3 kcal/mol)

| isomer | ΔH relative to the lowest isomer listed (kcal/mol) |
| --- | --- |
| C[C@H]1CC[C@](Cl)(C=O)[C@@](C(=O)[N+](=O)[O-])(N(C)C)O1 | 4.8 |
| C[C@H]1CC[C@@](Cl)(C=O)[C@@](C(=O)[N+](=O)[O-])(N(C)C)O1 | 4.4 |
| C[C@H]1CC[C@@](Cl)(C=O)[C@](C(=O)[N+](=O)[O-])(N(C)C)O1 | 2.2 |
| C[C@H]1CC[C@](Cl)(C=O)[C@](C(=O)[N+](=O)[O-])(N(C)C)O1 | 0.0 |